Electron affinities of radicals (calculated, gas phase, 298.15 K, machine-learned potential, ±0.02 eV):

radical: anion; electron affinity (eV)
NC[CH]S(=O)(=O)NCS: NC[CH-]S(=O)(=O)NCS; 2.418
NCNS(=O)(=O)[CH]Br: NCNS(=O)(=O)[CH-]Br; 2.507
NCCS(=O)(=O)NC[S]: NCCS(=O)(=O)NC[S-]; 3.045
NCCS(=O)(=O)[N]CS: NCCS(=O)(=O)[N-]CS; 3.274
NC[N]S(=O)(=O)CBr: NC[N-]S(=O)(=O)CBr; 3.590